Deprotonation enthalpies, computed (gas phase, 298.15 K, ±0.5 kcal/mol)

COCC(N)CC(F)(F)F

{"ion_formed": "COCC([NH-])CC(F)(F)F", "atom": "N", "deprotonation_enthalpy_kcal_per_mol": 385.5}

O=C(NCCl)NCCl

{"ion_formed": "O=C([N-]CCl)NCCl", "atom": "N", "deprotonation_enthalpy_kcal_per_mol": 338.4}